## Conformers of CC(=O)[C@H]1CO[C@@H](C(C)=O)C1 (computed, isolated molecules, atoms numbered as in the SMILES, hydrogens last, machine-learned potential, ±0.4 kJ/mol)

conformer,shape,ΔE (kJ/mol)
1,C1-C2-C4-C5 -177°; O6-C7-C8-C9 -24°,0.0
2,C1-C2-C4-C5 85°; O6-C7-C8-C9 -4°,2.6
3,C1-C2-C4-C5 45°; O6-C7-C8-C9 -170°,7.0
4,C1-C2-C4-C5 178°; O6-C7-C8-C9 -27°,8.0
5,C1-C2-C4-C5 63°; O6-C7-C8-C9 -163°,11.9